## Calculated conformers (isolated molecules, atoms numbered as in the SMILES, hydrogens last, ±0.1 kcal/mol)

### C#CCCSSC[C@H]1CO1

conformer	shape	ΔE (kcal/mol)
1	C2-C3-C4-S5 61°; C3-C4-S5-S6 61°; C4-S5-S6-C7 -96°; S5-S6-C7-C8 -69°; S6-C7-C8-C9 97°	0.00
2	C2-C3-C4-S5 180°; C3-C4-S5-S6 66°; C4-S5-S6-C7 92°; S5-S6-C7-C8 -69°; S6-C7-C8-C9 99°	0.31
3	C2-C3-C4-S5 -64°; C3-C4-S5-S6 -60°; C4-S5-S6-C7 -87°; S5-S6-C7-C8 88°; S6-C7-C8-C9 -150°	0.93
4	C2-C3-C4-S5 178°; C3-C4-S5-S6 66°; C4-S5-S6-C7 92°; S5-S6-C7-C8 -53°; S6-C7-C8-C9 -135°	1.09
5	C2-C3-C4-S5 69°; C3-C4-S5-S6 -175°; C4-S5-S6-C7 93°; S5-S6-C7-C8 -67°; S6-C7-C8-C9 98°	1.28

### CC(=O)C[C@H]1COC(=O)[C@H]1C(=O)O

conformer	shape	ΔE (kcal/mol)
1	C1-C2-C4-C5 179°; C2-C4-C5-C6 70°; C8-C10-C11-O12 157°; C10-C11-O13-H23 8°; hydrogen bond O13-H···O9 1.78 Å	0.00
2	C1-C2-C4-C5 -170°; C2-C4-C5-C6 -69°; C8-C10-C11-O12 155°; C10-C11-O13-H23 10°; hydrogen bond O13-H···O9 1.76 Å	0.45
3	C1-C2-C4-C5 165°; C2-C4-C5-C6 171°; C8-C10-C11-O12 58°; C10-C11-O13-H23 -179°	2.16

### CC(=O)C[C@H]1COC(=O)[C@@H]1C(=O)O

conformer	shape	ΔE (kcal/mol)
1	C1-C2-C4-C5 171°; C2-C4-C5-C6 64°; C8-C10-C11-O12 -152°; C10-C11-O13-H23 -10°; hydrogen bond O13-H···O9 1.81 Å	0.00
2	C1-C2-C4-C5 -172°; C2-C4-C5-C6 -65°; C8-C10-C11-O12 -151°; C10-C11-O13-H23 -10°; hydrogen bond O13-H···O9 1.81 Å	0.25
3	C1-C2-C4-C5 179°; C2-C4-C5-C6 -62°; C8-C10-C11-O12 -150°; C10-C11-O13-H23 -10°; hydrogen bond O13-H···O9 1.82 Å	0.30

### CC(=O)C/C=C\CF

conformer	shape	ΔE (kcal/mol)
1	C1-C2-C4-C5 -83°; C2-C4-C5-C6 -77°; C5-C6-C7-F8 -138°	0.00
2	C1-C2-C4-C5 -87°; C2-C4-C5-C6 107°; C5-C6-C7-F8 -101°	0.09
3	C1-C2-C4-C5 90°; C2-C4-C5-C6 -112°; C5-C6-C7-F8 81°	0.14
4	C1-C2-C4-C5 -164°; C2-C4-C5-C6 148°; C5-C6-C7-F8 -125°	0.43
5	C1-C2-C4-C5 179°; C2-C4-C5-C6 -119°; C5-C6-C7-F8 -119°	0.63

### S[C@H]1C[C@H]1/C=C/CCl

conformer	shape	ΔE (kcal/mol)
1	H9-S1-C2-C3 -142°; C3-C4-C5-C6 -147°; C5-C6-C7-Cl8 116°	0.00
2	H9-S1-C2-C3 72°; C3-C4-C5-C6 -147°; C5-C6-C7-Cl8 -117°	0.53
3	H9-S1-C2-C3 -147°; C3-C4-C5-C6 -24°; C5-C6-C7-Cl8 119°	1.58
4	H9-S1-C2-C3 -140°; C3-C4-C5-C6 -21°; C5-C6-C7-Cl8 2°	2.31
5	H9-S1-C2-C3 77°; C3-C4-C5-C6 -22°; C5-C6-C7-Cl8 3°	2.77

### S[C@H]1C[C@H]1/C=C\CCl

conformer	shape	ΔE (kcal/mol)
1	H9-S1-C2-C3 -144°; C3-C4-C5-C6 -144°; C5-C6-C7-Cl8 -116°	0.00
2	H9-S1-C2-C3 -141°; C3-C4-C5-C6 -150°; C5-C6-C7-Cl8 106°	0.02
3	H9-S1-C2-C3 -134°; C3-C4-C5-C6 174°; C5-C6-C7-Cl8 -96°	0.22
4	H9-S1-C2-C3 70°; C3-C4-C5-C6 -54°; C5-C6-C7-Cl8 111°	1.41
5	H9-S1-C2-C3 -148°; C3-C4-C5-C6 -76°; C5-C6-C7-Cl8 -106°	1.50